**Conformers, computed (isolated molecules, atoms numbered as in the SMILES, hydrogens last, ±0.1 kcal/mol)**

**C#C[C@]1(NC(=O)c2cc(C#N)n(CO)c2)CCC[C@H]1OC(F)(F)F**

conformer: shape | ΔE (kcal/mol)
- 1: C2-C3-N4-C5 -65°; C3-N4-C5-O6 -12°; N4-C5-C7-C8 2°; C9-N12-C13-O14 73°; N12-C13-O14-H30 -80° | 0.00
- 2: C2-C3-N4-C5 -65°; C3-N4-C5-O6 7°; N4-C5-C7-C8 -8°; C9-N12-C13-O14 73°; N12-C13-O14-H30 -80° | 0.54
- 3: C2-C3-N4-C5 -64°; C3-N4-C5-O6 -11°; N4-C5-C7-C8 -173°; C9-N12-C13-O14 -76°; N12-C13-O14-H30 79° | 0.64
- 4: C2-C3-N4-C5 -66°; C3-N4-C5-O6 -6°; N4-C5-C7-C8 -170°; C9-N12-C13-O14 76°; N12-C13-O14-H30 -79° | 1.17

**C#C[C@]1(NC(=O)c2cc(C#N)n(CO)c2)CCC[C@@H]1OC(F)(F)F**

- 1: C2-C3-N4-C5 177°; C3-N4-C5-O6 6°; N4-C5-C7-C8 -2°; C9-N12-C13-O14 -73°; N12-C13-O14-H30 80° | 0.00
- 2: C2-C3-N4-C5 180°; C3-N4-C5-O6 7°; N4-C5-C7-C8 -171°; C9-N12-C13-O14 76°; N12-C13-O14-H30 -80° | 1.22
- 3: C2-C3-N4-C5 -66°; C3-N4-C5-O6 -11°; N4-C5-C7-C8 -170°; C9-N12-C13-O14 -74°; N12-C13-O14-H30 80° | 1.64
- 4: C2-C3-N4-C5 -65°; C3-N4-C5-O6 -11°; N4-C5-C7-C8 7°; C9-N12-C13-O14 77°; N12-C13-O14-H30 66° | 2.32
- 5: C2-C3-N4-C5 -64°; C3-N4-C5-O6 -12°; N4-C5-C7-C8 9°; C9-N12-C13-O14 -75°; N12-C13-O14-H30 81° | 3.20